Conformers, calculated (isolated molecules, atoms numbered as in the SMILES, hydrogens last, machine-learned potential, ±0.1 kcal/mol)

CN(C)c1onnc1/C=N/O

conformer: shape | ΔE (kcal/mol)
- 1: C1-N2-C4-O5 147°; N7-C8-C9-N10 167°; C9-N10-O11-H19 177° | 0.00
- 2: C1-N2-C4-O5 173°; N7-C8-C9-N10 9°; C9-N10-O11-H19 -180° | 3.09

CN(C)c1onnc1/C=N\O

- 1: C1-N2-C4-O5 1°; N7-C8-C9-N10 -140°; C9-N10-O11-H19 175° | 0.00
- 2: C1-N2-C4-O5 -19°; N7-C8-C9-N10 -28°; C9-N10-O11-H19 -179° | 3.01

O=C(c1nnn(CO)n1)[C@H]1CCNCN1

- 1: O1-C2-C3-N4 -175°; N5-N6-C7-O8 106°; N6-C7-O8-H18 71°; O1-C2-C10-C11 -101°; C2 on C10 equatorial | 0.00
- 2: O1-C2-C3-N4 -175°; N5-N6-C7-O8 -80°; N6-C7-O8-H18 73°; O1-C2-C10-C11 -100°; C2 on C10 equatorial | 0.50
- 3: O1-C2-C3-N4 8°; N5-N6-C7-O8 106°; N6-C7-O8-H18 72°; O1-C2-C10-C11 -98°; C2 on C10 equatorial | 1.33
- 4: O1-C2-C3-N4 8°; N5-N6-C7-O8 -101°; N6-C7-O8-H18 -71°; O1-C2-C10-C11 -99°; C2 on C10 equatorial | 1.38
- 5: O1-C2-C3-N4 -9°; N5-N6-C7-O8 -108°; N6-C7-O8-H18 -75°; O1-C2-C10-C11 0°; C2 on C10 equatorial | 3.28

CC(=O)N[C@H]1C[C@@H]1NC(C)=O

- 1: C1-C2-N4-C5 -175°; C2-N4-C5-C6 -144°; C6-C7-N8-C9 70°; C7-N8-C9-C10 172° | 0.00
- 2: C1-C2-N4-C5 -178°; C2-N4-C5-C6 -143°; C6-C7-N8-C9 68°; C7-N8-C9-C10 176° | 0.19
- 3: C1-C2-N4-C5 8°; C2-N4-C5-C6 -158°; C6-C7-N8-C9 -167°; C7-N8-C9-C10 -172° | 1.18
- 4: C1-C2-N4-C5 -13°; C2-N4-C5-C6 78°; C6-C7-N8-C9 -145°; C7-N8-C9-C10 -174° | 1.57
- 5: C1-C2-N4-C5 -174°; C2-N4-C5-C6 -130°; C6-C7-N8-C9 -31°; C7-N8-C9-C10 -174° | 2.12

CS(=O)(=O)c1ccc(C=O)nc1

- 1: C1-S2-C5-C6 -89°; C7-C8-C9-O10 1° | 0.00
- 2: C1-S2-C5-C6 -100°; C7-C8-C9-O10 177° | 4.41

N#CCN[C@H](C(=O)O)c1ccc(F)cc1

- 1: C2-C3-N4-C5 57°; C3-N4-C5-C6 -164°; N4-C5-C6-O7 11°; C5-C6-O8-H20 -177°; N4-C5-C9-C10 -131° | 0.00
- 2: C2-C3-N4-C5 63°; C3-N4-C5-C6 168°; N4-C5-C6-O7 -32°; C5-C6-O8-H20 176°; N4-C5-C9-C10 -112° | 1.08
- 3: C2-C3-N4-C5 55°; C3-N4-C5-C6 -173°; N4-C5-C6-O7 -134°; C5-C6-O8-H20 178°; N4-C5-C9-C10 -122° | 1.68
- 4: C2-C3-N4-C5 -66°; C3-N4-C5-C6 -61°; N4-C5-C6-O7 -23°; C5-C6-O8-H20 178°; N4-C5-C9-C10 79° | 1.71
- 5: C2-C3-N4-C5 51°; C3-N4-C5-C6 -86°; N4-C5-C6-O7 -28°; C5-C6-O8-H20 178°; N4-C5-C9-C10 -117° | 2.56